Distorted molecules, calculated forces (meV/Å, ±9) and positions (Å). Atoms in the order of the SMILES, hydrogens last

# O=C(O)C[C@@H]1CC[C@H](C(F)(F)F)C1

Energy above the relaxed shape: 249 meV

Forces:
O1 548 -359 311
C2 -516 1200 -546
O3 -281 -1018 14
C4 194 757 -422
C5 -1123 1111 901
C6 1658 -785 -2030
C7 -959 -1191 633
C8 -139 1638 69
C9 -74 -56 563
F10 39 -195 -451
F11 -152 7 175
F12 385 -233 -362
C13 584 -881 -199
H14 70 -26 31
H15 265 -379 406
H16 53 -359 -85
H17 192 -371 -118
H18 85 131 244
H19 -821 155 1293
H20 -68 688 -728
H21 790 401 394
H22 -1 12 -64
H23 -788 67 -73
H24 59 -314 47

Positions:
O1 -2.334 -1.591 -1.651
C2 -1.359 -2.265 -1.385
O3 -1.364 -3.586 -1.442
C4 0.007 -1.757 -1.056
C5 0.072 -0.272 -0.823
C6 1.440 0.314 -0.563
C7 1.201 1.709 -0.034
C8 -0.089 1.526 0.815
C9 0.164 1.703 2.286
F10 0.598 2.929 2.630
F11 1.100 0.835 2.712
F12 -0.952 1.510 3.027
C13 -0.678 0.186 0.463
H14 -2.258 -3.846 -1.706
H15 0.381 -2.285 -0.200
H16 0.651 -1.984 -1.903
H17 -0.412 0.292 -1.633
H18 1.955 -0.327 0.153
H19 2.088 0.292 -1.512
H20 0.983 2.371 -0.832
H21 2.000 2.089 0.551
H22 -0.795 2.324 0.580
H23 -1.732 0.212 0.316
H24 -0.478 -0.506 1.276

# CSCC(=O)C(=O)CCl

Energy above the relaxed shape: 1126 meV

Forces:
C1 -5078 4348 -1478
S2 773 770 86
C3 -655 -1109 -3392
C4 461 -5770 -69
O5 996 4164 1036
C6 -1644 8 -2888
O7 730 1002 1712
C8 -139 -105 1343
Cl9 592 -64 -1087
H10 22 -406 576
H11 1935 -4013 998
H12 2405 -271 -103
H13 -853 502 635
H14 640 1228 2318
H15 -226 463 -24
H16 40 -745 335

Positions:
C1 1.869 -0.782 -1.455
S2 1.932 0.419 -0.120
C3 1.081 -0.441 1.253
C4 -0.362 -0.392 0.777
O5 -0.877 -1.484 0.327
C6 -1.137 0.862 0.984
O7 -0.858 1.689 1.779
C8 -2.311 1.048 -0.011
Cl9 -1.714 1.157 -1.631
H10 2.301 -0.311 -2.353
H11 2.202 -1.672 -1.195
H12 0.695 -0.856 -1.637
H13 1.558 -1.438 1.271
H14 1.204 0.204 2.036
H15 -2.925 0.144 0.056
H16 -2.821 2.006 0.176